Calculated tautomers (isolated molecules, 298.15 K, ±0.7 kcal/mol):

{"tautomer_a": "O=C(c1nnn(CO)n1)C1CCNCN1", "tautomer_b": "O=C(C1=NCNCC1)C1=NN(CO)NN1", "delta_h_a_to_b_kcal_per_mol": 38.9, "delta_g_a_to_b_kcal_per_mol": 38.7}
{"tautomer_a": "O=C(c1nnn(CO)n1)C1CCNCN1", "tautomer_b": "OCn1nnc(C(O)=C2CCNCN2)n1", "delta_h_a_to_b_kcal_per_mol": 1.5, "delta_g_a_to_b_kcal_per_mol": 1.4}
{"tautomer_a": "O=C(c1nnn(CO)n1)C1CCNCN1", "tautomer_b": "O=C(C1=NCNCC1)C1N=NN(CO)N1", "delta_h_a_to_b_kcal_per_mol": 31.1, "delta_g_a_to_b_kcal_per_mol": 31.1}
{"tautomer_a": "O=C(c1nnn(CO)n1)C1CCNCN1", "tautomer_b": "OCN1N=NC(=C(O)C2=NCNCC2)N1", "delta_h_a_to_b_kcal_per_mol": 27.6, "delta_g_a_to_b_kcal_per_mol": 28.0}